Torsional energies (computed, isolated molecules, the rest relaxed at each angle, atoms numbered as in the SMILES, hydrogens last, ±0.1 kcal/mol):

N#Cc1ccc(C2=NOCC2)cc1

| C5-C6-C7-N8 angle (degrees) | torsional energy (kcal/mol) |
| --- | --- |
| 0 | 0.0 |
| 30 | 0.7 |
| 60 | 3.3 |
| 90 | 4.9 |
| 120 | 3.3 |
| 150 | 0.7 |
| 180 | 0.0 |
| 210 | 0.7 |
| 240 | 3.3 |
| 270 | 4.9 |
| 300 | 3.3 |
| 330 | 0.7 |

CC(=O)Nc1ccn[nH]1

| C1-C2-N4-C5 angle (degrees) | torsional energy (kcal/mol) |
| --- | --- |
| 0 | 4.7 |
| 30 | 5.8 |
| 60 | 9.1 |
| 90 | 14.6 |
| 120 | 7.9 |
| 150 | 1.9 |
| 180 | 0.0 |
| 210 | 1.9 |
| 240 | 7.9 |
| 270 | 14.6 |
| 300 | 9.1 |
| 330 | 5.8 |